**Conformers, computed (isolated molecules, atoms numbered as in the SMILES, hydrogens last, machine-learned potential, ±0.4 kJ/mol)**

Cc1ccnnc1S[C@H]1NC[C@@H](F)N1

conformer	shape	relative energy (kJ/mol)
1	N6-C7-S8-C9 1°; C7-S8-C9-N10 -176°; hydrogen bond N14-H···N6 2.23 Å	0.0
2	N6-C7-S8-C9 -8°; C7-S8-C9-N10 68°; hydrogen bond N10-H···N6 2.29 Å	4.6
3	N6-C7-S8-C9 1°; C7-S8-C9-N10 176°	6.5
4	N6-C7-S8-C9 6°; C7-S8-C9-N10 80°	11.3

Cc1ccoc1C(=O)NC(=O)[C@H]1CCCC[C@H]1S

conformer	shape	relative energy (kJ/mol)
1	O5-C6-C7-O8 179°; C6-C7-N9-C10 -175°; C7-N9-C10-O11 165°; N9-C10-C12-C13 170°; C16-C17-S18-H35 70°; C10 on C12 equatorial; S18 on C17 axial	0.0
2	O5-C6-C7-O8 179°; C6-C7-N9-C10 174°; C7-N9-C10-O11 -164°; N9-C10-C12-C13 65°; C16-C17-S18-H35 -173°; C10 on C12 equatorial; S18 on C17 axial	2.7
3	O5-C6-C7-O8 177°; C6-C7-N9-C10 175°; C7-N9-C10-O11 -1°; N9-C10-C12-C13 1°; C16-C17-S18-H35 -159°; C10 on C12 equatorial; S18 on C17 axial	19.5
4	O5-C6-C7-O8 -180°; C6-C7-N9-C10 176°; C7-N9-C10-O11 -176°; N9-C10-C12-C13 72°; C16-C17-S18-H35 59°	23.1
5	O5-C6-C7-O8 153°; C6-C7-N9-C10 -40°; C7-N9-C10-O11 -1°; N9-C10-C12-C13 124°; C16-C17-S18-H35 63°; C10 on C12 axial; S18 on C17 equatorial	23.9

Cc1ccsc1C(=O)O[C@H]1CC[C@]2(C(F)F)CCCN[C@@]2(O)S1

conformer	shape	relative energy (kJ/mol)
1	S5-C6-C7-O8 179°; C6-C7-O9-C10 179°; C7-O9-C10-C11 88°; C12-C13-C14-F15 -66°; N20-C21-O22-H42 49°; O9 on C10 equatorial; C14 on C13 axial; C17 on C13 equatorial; N20 on C21 equatorial; O22 on C21 axial; C12 on C13 equatorial; C14 on C13 axial; O22 on C21 axial; S23 on C21 equatorial	0.0
2	S5-C6-C7-O8 -5°; C6-C7-O9-C10 179°; C7-O9-C10-C11 85°; C12-C13-C14-F15 -66°; N20-C21-O22-H42 49°; O9 on C10 equatorial; C14 on C13 axial; C17 on C13 equatorial; N20 on C21 equatorial; O22 on C21 axial; C12 on C13 equatorial; C14 on C13 axial; O22 on C21 axial; S23 on C21 equatorial	2.7
3	S5-C6-C7-O8 178°; C6-C7-O9-C10 -180°; C7-O9-C10-C11 88°; C12-C13-C14-F15 41°; N20-C21-O22-H42 73°; O9 on C10 equatorial; C14 on C13 axial; C17 on C13 equatorial; N20 on C21 equatorial; O22 on C21 axial; C12 on C13 equatorial; C14 on C13 axial; O22 on C21 axial; S23 on C21 equatorial	4.6
4	S5-C6-C7-O8 -1°; C6-C7-O9-C10 -179°; C7-O9-C10-C11 88°; C12-C13-C14-F15 -76°; N20-C21-O22-H42 72°; O9 on C10 equatorial; C14 on C13 axial; C17 on C13 equatorial; N20 on C21 equatorial; O22 on C21 axial; C12 on C13 equatorial; C14 on C13 axial; O22 on C21 axial; S23 on C21 equatorial	6.6

Cc1ccsc1C(=O)O[C@H]1CC[C@@]2(C(F)F)CCCN[C@]2(O)S1

conformer	shape	relative energy (kJ/mol)
1	S5-C6-C7-O8 -177°; C6-C7-O9-C10 -178°; C7-O9-C10-C11 91°; C12-C13-C14-F15 168°; N20-C21-O22-H42 -147°; O9 on C10 axial; C14 on C13 axial; C17 on C13 equatorial; N20 on C21 equatorial; O22 on C21 axial; C12 on C13 equatorial; C14 on C13 axial; O22 on C21 axial; S23 on C21 equatorial	0.0
2	S5-C6-C7-O8 -6°; C6-C7-O9-C10 178°; C7-O9-C10-C11 83°; C12-C13-C14-F15 72°; N20-C21-O22-H42 -146°; O9 on C10 axial; C14 on C13 axial; C17 on C13 equatorial; N20 on C21 equatorial; O22 on C21 axial; C12 on C13 equatorial; C14 on C13 axial; O22 on C21 axial; S23 on C21 equatorial	0.9
3	S5-C6-C7-O8 -178°; C6-C7-O9-C10 -177°; C7-O9-C10-C11 -68°; C12-C13-C14-F15 82°; N20-C21-O22-H42 -114°; hydrogen bond O22-H···O8 1.86 Å	8.1
4	S5-C6-C7-O8 176°; C6-C7-O9-C10 173°; C7-O9-C10-C11 155°; C12-C13-C14-F15 -57°; N20-C21-O22-H42 -68°; O9 on C10 axial; C14 on C13 axial; C17 on C13 equatorial; N20 on C21 equatorial; O22 on C21 axial; C12 on C13 equatorial; C14 on C13 axial; O22 on C21 axial; S23 on C21 equatorial	9.3